# Calculated bonds broken and formed (gas phase, 298.15 K, bond dissociation enthalpies in kJ/mol, ±1.9 kJ/mol)

OB(O)C1CC1CCl + hydrogen chloride, Cl -> chlorine, ClCl + CC1CC1B(O)O
Broken: Cl-C in OB(O)C1CC1CCl 343.3, Cl-H in hydrogen chloride, Cl 431.1
Formed: Cl-Cl in chlorine, ClCl 242.0, C-H in CC1CC1B(O)O 410.7
ΔH = 774.4 - 652.7 = 121.7 kJ/mol

hydroxymethylcyclopropane, OCC1CC1 + chloromethane, CCl -> CC1CC1CO + hydrogen chloride, Cl
Broken: C-H in hydroxymethylcyclopropane, OCC1CC1 455.4, C-Cl in chloromethane, CCl 349.7
Formed: C-C in CC1CC1CO 412.9, H-Cl in hydrogen chloride, Cl 431.1
ΔH = 805.1 - 844.0 = -38.9 kJ/mol